Heats of reaction, computed (gas phase, 298.15 K, ±3 kJ/mol)

| reaction | type | ΔH (kJ/mol) | ΔG (kJ/mol) |
| --- | --- | --- | --- |
| C=CCC(CCC(F)(F)F)C1CC1 + chlorine, ClCl ⇌ C=CCC(CCC(F)(F)F)C1(Cl)CC1 + hydrogen chloride, Cl | chlorination of a saturated carbon | -129.2 | -125.7 |
| C=CCC(CCC(F)(F)F)C1CC1 + hydrogen, [H][H] ⇌ CCCC(CCC(F)(F)F)C1CC1 | hydrogenation of the C=C bond | -125.0 | -90.3 |
| C=CCC(CCC(F)(F)F)C1CC1 + 1,3-butadiene, C=CC=C ⇌ FC(F)(F)CCC(CC1CC=CCC1)C1CC1 | Diels-Alder reaction with 1,3-butadiene | -164.4 | -99.8 |
| C=CCC(CCC(F)(F)F)C1CC1 + methane, C ⇌ ethylene, C=C + CCC(CCC(F)(F)F)C1CC1 | exchange of groups with methane | 26.2 | 23.8 |
| C=CCC(CCC(F)(F)F)C1CC1 + hydrogen, [H][H] ⇌ C=CCC(CCC(F)(F)F)C(C)C | opening of the three-membered ring with hydrogen | -145.8 | -111.3 |
| C=CCC(CCC(F)(F)F)C1CC1 + hydrogen chloride, Cl ⇌ FC(F)(F)CCC(CCCCl)C1CC1 | addition of hydrogen chloride to the C=C bond | -61.0 | -15.9 |
| C=CCC(CCC(F)(F)F)C1CC1 + hydrogen chloride, Cl ⇌ CC(Cl)CC(CCC(F)(F)F)C1CC1 | addition of hydrogen chloride to the C=C bond | -73.2 | -24.1 |
| C=CCC(CCC(F)(F)F)C1CC1 + hydrogen bromide, Br ⇌ CC(Br)CC(CCC(F)(F)F)C1CC1 | addition of hydrogen bromide to the C=C bond | -79.5 | -30.1 |
| C=CCC(Cl)CC[N+](=O)[O-] + water, O ⇌ CC(O)CC(Cl)CC[N+](=O)[O-] | addition of water to the C=C bond | -52.1 | -6.8 |
| C=CCC(Cl)CC[N+](=O)[O-] ⇌ C=CC=CCC[N+](=O)[O-] + hydrogen chloride, Cl | loss of hydrogen chloride | 48.8 | 2.7 |
| C=CCC(Cl)CC[N+](=O)[O-] + 1,3-butadiene, C=CC=C ⇌ O=[N+]([O-])CCC(Cl)CC1CC=CCC1 | Diels-Alder reaction with 1,3-butadiene | -167.9 | -104.2 |
| C=CCC(Cl)CC[N+](=O)[O-] + hydrogen, [H][H] ⇌ CCCC(Cl)CC[N+](=O)[O-] | hydrogenation of the C=C bond | -127.6 | -91.9 |
| C=CCC(Cl)CC[N+](=O)[O-] + water, O ⇌ O=[N+]([O-])CCC(Cl)CCCO | addition of water to the C=C bond | -35.0 | 13.6 |
| C=CCC(Cl)CC[N+](=O)[O-] + bromine, BrBr ⇌ O=[N+]([O-])CCC(Cl)CC(Br)CBr | addition of bromine to the C=C bond | -111.2 | -61.8 |
| C=CCC(Cl)CC[N+](=O)[O-] + hydrogen chloride, Cl ⇌ O=[N+]([O-])CCC(Cl)CCCCl | addition of hydrogen chloride to the C=C bond | -63.3 | -18.0 |
| C=CCC(Cl)CC[N+](=O)[O-] + 3 hydrogen, [H][H] ⇌ C=CCC(Cl)CCN + 2 water, O | reduction of the nitro group with hydrogen | -430.5 | -417.8 |
| C=CCC(F)CCc1ccccc1 + chlorine, ClCl ⇌ C=CCC(F)CCc1ccccc1Cl + hydrogen chloride, Cl | chlorination of the aromatic ring | -126.0 | -121.9 |
| C=CCC(F)CCc1ccccc1 + hydrogen chloride, Cl ⇌ CC(Cl)CC(F)CCc1ccccc1 | addition of hydrogen chloride to the C=C bond | -74.9 | -29.8 |
| C=CCC(F)CCc1ccccc1 + 1,3-butadiene, C=CC=C ⇌ FC(CCc1ccccc1)CC1CC=CCC1 | Diels-Alder reaction with 1,3-butadiene | -163.8 | -101.4 |
| C=CCC(F)CCc1ccccc1 + nitric acid, O[N+](=O)[O-] ⇌ C=CCC(F)CCc1ccccc1[N+](=O)[O-] + water, O | nitration of the aromatic ring with nitric acid | -119.2 | -112.0 |
| C=CCC(F)CCc1ccccc1 + nitric acid, O[N+](=O)[O-] ⇌ C=CCC(F)CCc1cccc([N+](=O)[O-])c1 + water, O | nitration of the aromatic ring with nitric acid | -127.1 | -119.5 |
| C=CCC(F)CCc1ccccc1 + chlorine, ClCl ⇌ C=CCC(F)CC(Cl)c1ccccc1 + hydrogen chloride, Cl | chlorination of a saturated carbon | -123.5 | -120.5 |
| C=CCC(F)CCc1ccccc1 + hydrogen bromide, Br ⇌ CC(Br)CC(F)CCc1ccccc1 | addition of hydrogen bromide to the C=C bond | -84.6 | -36.6 |
| C=CCC(F)CCc1ccccc1 + hydrogen chloride, Cl ⇌ FC(CCCCl)CCc1ccccc1 | addition of hydrogen chloride to the C=C bond | -62.3 | -16.6 |
| C=CCCC(CC#N)OC + hydrogen bromide, Br ⇌ COC(CC#N)CCC(C)Br | addition of hydrogen bromide to the C=C bond | -81.6 | -33.6 |
| C=CCCC(CC#N)OC + hydrogen, [H][H] ⇌ CCCCC(CC#N)OC | hydrogenation of the C=C bond | -120.8 | -85.4 |
| C=CCCC(CC#N)OC + 1,3-butadiene, C=CC=C ⇌ COC(CC#N)CCC1CC=CCC1 | Diels-Alder reaction with 1,3-butadiene | -161.8 | -97.7 |
| C=CCCC(CC#N)OC + hydrogen chloride, Cl ⇌ COC(CC#N)CCC(C)Cl | addition of hydrogen chloride to the C=C bond | -72.0 | -23.0 |
| C=CCCC(CC#N)OC + hydrogen chloride, Cl ⇌ COC(CC#N)CCCCCl | addition of hydrogen chloride to the C=C bond | -58.1 | -15.3 |
| C=CCCC(CC#N)OC + methane, C ⇌ C=CCCCOC + CCC#N | exchange of groups with methane | 23.9 | 14.1 |
| C=CCCC(CC#N)OC + bromine, BrBr ⇌ COC(CC#N)CCC(Br)CBr | addition of bromine to the C=C bond | -122.4 | -71.7 |
| C=CCCC(CC#N)OC + water, O ⇌ C=CCCC(CC(N)=O)OC | addition of water to the C≡N bond | -70.6 | -20.6 |
| C=CCCC(CC(C)(C)C)OC + water, O ⇌ COC(CCCCO)CC(C)(C)C | addition of water to the C=C bond | -33.3 | 13.3 |
| C=CCCC(CC(C)(C)C)OC + methane, C ⇌ 1-butene, C=CCC + COC(C)CC(C)(C)C | exchange of groups with methane | 11.1 | 0.7 |
| C=CCCC(CC(C)(C)C)OC + hydrogen, [H][H] ⇌ CCCCC(CC(C)(C)C)OC | hydrogenation of the C=C bond | -124.8 | -88.5 |
| C=CCCC(CC(C)(C)C)OC + water, O ⇌ COC(CCC(C)O)CC(C)(C)C | addition of water to the C=C bond | -53.2 | -0.3 |
| C=CCCC(CC(C)(C)C)OC + 1,3-butadiene, C=CC=C ⇌ COC(CCC1CC=CCC1)CC(C)(C)C | Diels-Alder reaction with 1,3-butadiene | -164.9 | -100.3 |
| C=CCCC(CC(C)(C)C)OC + chlorine, ClCl ⇌ C=CCCC(CC(C)(C)C)OCCl + hydrogen chloride, Cl | chlorination of a saturated carbon | -140.0 | -134.2 |
| C=CCCC(CC(C)(C)C)OC + bromine, BrBr ⇌ COC(CCC(Br)CBr)CC(C)(C)C | addition of bromine to the C=C bond | -129.5 | -78.0 |
| C=CCCC(CC(C)(C)C)OC + hydrogen chloride, Cl ⇌ COC(CCC(C)Cl)CC(C)(C)C | addition of hydrogen chloride to the C=C bond | -78.1 | -28.6 |
| C=CCCC(CC)CCN + hydrogen bromide, Br ⇌ CCC(CCN)CCCCBr | addition of hydrogen bromide to the C=C bond | -69.8 | -24.7 |
| C=CCCC(CC)CCN + chlorine, ClCl ⇌ C=CCC(Cl)C(CC)CCN + hydrogen chloride, Cl | chlorination of a saturated carbon | -130.6 | -128.5 |
| C=CCCC(CC)CCN + 1,3-butadiene, C=CC=C ⇌ CCC(CCN)CCC1CC=CCC1 | Diels-Alder reaction with 1,3-butadiene | -165.2 | -101.1 |
| C=CCCC(CC)CCN + hydrogen chloride, Cl ⇌ CCC(CCN)CCCCCl | addition of hydrogen chloride to the C=C bond | -61.7 | -18.1 |
| C=CCCC(CC)CCN + water, O ⇌ CCC(CCN)CCC(C)O | addition of water to the C=C bond | -51.6 | -4.7 |
| C=CCCC(CC)CCN + hydrogen bromide, Br ⇌ CCC(CCN)CCC(C)Br | addition of hydrogen bromide to the C=C bond | -81.9 | -37.5 |
| C=CCCC(CC)CCN + water, O ⇌ CCC(CCN)CCCCO | addition of water to the C=C bond | -34.4 | 10.4 |
| C=CCCC(CC)CCN + bromine, BrBr ⇌ CCC(CCN)CCC(Br)CBr | addition of bromine to the C=C bond | -126.4 | -75.0 |
| C=CCCC(CC=O)C1CC1 + hydrogen, [H][H] ⇌ C=CCCC(CC=O)CCC | opening of the three-membered ring with hydrogen | -144.2 | -118.0 |
| C=CCCC(CC=O)C1CC1 + methylamine, CN ⇌ C=CCCC(CC=NC)C1CC1 + water, O | imine formation with methylamine | -16.4 | -13.6 |
| C=CCCC(CC=O)C1CC1 + hydroxylamine, NO ⇌ C=CCCC(CC=NO)C1CC1 + water, O | oxime formation | -54.3 | -50.8 |
| C=CCCC(CC=O)C1CC1 + hydrogen chloride, Cl ⇌ CC(Cl)CCC(CC=O)C1CC1 | addition of hydrogen chloride to the C=C bond | -74.3 | -32.2 |
| C=CCCC(CC=O)C1CC1 + hydrogen, [H][H] ⇌ C=CCCC(CCO)C1CC1 | hydrogenation of the C=O bond | -65.7 | -31.1 |
| C=CCCC(CC=O)C1CC1 + chlorine, ClCl ⇌ C=CCCC(CC=O)C1(Cl)CC1 + hydrogen chloride, Cl | chlorination of a saturated carbon | -126.3 | -126.5 |
| C=CCCC(CC=O)C1CC1 + hydrogen chloride, Cl ⇌ O=CCC(CCCCCl)C1CC1 | addition of hydrogen chloride to the C=C bond | -62.8 | -20.9 |
| C=CCCC(CC=O)C1CC1 + hydrogen bromide, Br ⇌ O=CCC(CCCCBr)C1CC1 | addition of hydrogen bromide to the C=C bond | -68.9 | -27.4 |
| C=CCCC(CN)CC(N)=O + chlorine, ClCl ⇌ C=CCCC(Cl)(CN)CC(N)=O + hydrogen chloride, Cl | chlorination of a saturated carbon | -129.0 | -126.2 |
| C=CCCC(CN)CC(N)=O + bromine, BrBr ⇌ NCC(CCC(Br)CBr)CC(N)=O | addition of bromine to the C=C bond | -124.0 | -72.1 |
| C=CCCC(CN)CC(N)=O + methane, C ⇌ C=CCCCCC(N)=O + ethylamine, CCN | exchange of groups with methane | 25.4 | 9.1 |
| C=CCCC(CN)CC(N)=O + water, O ⇌ C=CCCC(CN)CC(=O)O + ammonia, N | hydrolysis of the C(=O)-N bond | 11.1 | 10.5 |
| C=CCCC(CN)CC(N)=O + methane, C ⇌ C=CCCC(C)CN + acetamide, CC(N)=O | exchange of groups with methane | 23.5 | 6.2 |
| C=CCCC(CN)CC(N)=O + hydrogen chloride, Cl ⇌ NCC(CCCCCl)CC(N)=O | addition of hydrogen chloride to the C=C bond | -61.7 | -16.2 |
| C=CCCC(CN)CC(N)=O + hydrogen, [H][H] ⇌ CCCCC(CN)CC(N)=O | hydrogenation of the C=C bond | -122.8 | -83.9 |
| C=CCCC(CN)CC(N)=O + water, O ⇌ CC(O)CCC(CN)CC(N)=O | addition of water to the C=C bond | -49.7 | -2.2 |
| C=CCCC(N)CC=C + hydrogen chloride, Cl ⇌ C=CCCC(N)CC(C)Cl | addition of hydrogen chloride to the C=C bond | -75.1 | -28.8 |
| C=CCCC(N)CC=C + water, O ⇌ C=CCCC(N)CC(C)O | addition of water to the C=C bond | -59.3 | -5.3 |
| C=CCCC(N)CC=C + bromine, BrBr ⇌ C=CCCC(N)CC(Br)CBr | addition of bromine to the C=C bond | -120.1 | -68.6 |
| C=CCCC(N)CC=C + hydrogen bromide, Br ⇌ C=CCC(N)CCC(C)Br | addition of hydrogen bromide to the C=C bond | -84.9 | -35.8 |
| C=CCCC(N)CC=C + bromine, BrBr ⇌ C=CCC(N)CCC(Br)CBr | addition of bromine to the C=C bond | -125.8 | -74.2 |
| C=CCCC(N)CC=C + methane, C ⇌ 1-butene, C=CCC + C=CCCCN | exchange of groups with methane | 26.5 | 18.1 |
| C=CCCC(N)CC=C + chlorine, ClCl ⇌ C=CCC(N)CC(Cl)C=C + hydrogen chloride, Cl | chlorination of a saturated carbon | -129.4 | -125.5 |
| C=CCCC(N)CC=C + hydrogen, [H][H] ⇌ C=CCCC(N)CCC | hydrogenation of the C=C bond | -122.0 | -83.2 |
| CC(=O)C(CCO)CC1CC1 + hydrogen cyanide, C#N ⇌ CC(O)(C#N)C(CCO)CC1CC1 | addition of hydrogen cyanide to the carbonyl group | -44.3 | 5.9 |
| CC(=O)C(CCO)CC1CC1 + hydrogen, [H][H] ⇌ CC(O)C(CCO)CC1CC1 | hydrogenation of the C=O bond | -54.8 | -14.8 |
| CC(=O)C(CCO)CC1CC1 + hydrogen, [H][H] ⇌ CCCCC(CCO)C(C)=O | opening of the three-membered ring with hydrogen | -152.3 | -120.0 |
| CC(=O)C(CCO)CC1CC1 ⇌ C=CC(CC1CC1)C(C)=O + water, O | loss of water | 37.0 | -12.9 |
| CC(=O)C(CCO)CC1CC1 + methylamine, CN ⇌ CN=C(C)C(CCO)CC1CC1 + water, O | imine formation with methylamine | -2.6 | 2.7 |
| CC(=O)C(CCO)CC1CC1 + chlorine, ClCl ⇌ CC(=O)C(CC(O)Cl)CC1CC1 + hydrogen chloride, Cl | chlorination of a saturated carbon | -147.8 | -146.2 |
| CC(=O)C(CCO)CC1CC1 + methanol, CO ⇌ COC(C)(O)C(CCO)CC1CC1 | addition of methanol to the carbonyl group | -29.5 | 30.0 |
| CC(=O)C(CCO)CC1CC1 + hydrogen, [H][H] ⇌ CC(=O)C(CCO)CC(C)C | opening of the three-membered ring with hydrogen | -152.9 | -119.1 |
| CC(=O)C(CCO)CS(C)(=O)=O ⇌ C=CC(CS(C)(=O)=O)C(C)=O + water, O | loss of water | 42.2 | -8.0 |
| CC(=O)C(CCO)CS(C)(=O)=O ⇌ CC(=O)C(CC=O)CS(C)(=O)=O + hydrogen, [H][H] | loss of hydrogen from the alcohol | 78.3 | 38.4 |
| CC(=O)C(CCO)CS(C)(=O)=O + methylamine, CN ⇌ CN=C(C)C(CCO)CS(C)(=O)=O + water, O | imine formation with methylamine | 4.6 | 7.7 |
| CC(=O)C(CCO)CS(C)(=O)=O + hydrogen, [H][H] ⇌ CC(O)C(CCO)CS(C)(=O)=O | hydrogenation of the C=O bond | -50.0 | -12.2 |
| CC(=O)C(CCO)CS(C)(=O)=O + methane, C ⇌ ethane, CC + CS(=O)(=O)CC(C=O)CCO | exchange of groups with methane | 43.9 | 40.5 |
| CC(=O)C(CCO)CS(C)(=O)=O + methanol, CO ⇌ COC(C)(O)C(CCO)CS(C)(=O)=O | addition of methanol to the carbonyl group | -17.7 | 38.0 |
| CC(=O)C(CCO)CS(C)(=O)=O + water, O ⇌ CC(O)(O)C(CCO)CS(C)(=O)=O | hydration of the carbonyl group | -23.5 | 28.2 |
| CC(=O)C(CCO)CS(C)(=O)=O + hydrogen cyanide, C#N ⇌ CC(O)(C#N)C(CCO)CS(C)(=O)=O | addition of hydrogen cyanide to the carbonyl group | -32.7 | 15.8 |
| CC(=O)C(CCl)CCC(F)(F)F + hydrogen cyanide, C#N ⇌ CC(O)(C#N)C(CCl)CCC(F)(F)F | addition of hydrogen cyanide to the carbonyl group | -40.5 | 11.0 |
| CC(=O)C(CCl)CCC(F)(F)F + methane, C ⇌ ethane, CC + O=CC(CCl)CCC(F)(F)F | exchange of groups with methane | 44.5 | 41.1 |
| CC(=O)C(CCl)CCC(F)(F)F ⇌ C=C(CCC(F)(F)F)C(C)=O + hydrogen chloride, Cl | loss of hydrogen chloride | 46.2 | 0.3 |
| CC(=O)C(CCl)CCC(F)(F)F + water, O ⇌ CC(O)(O)C(CCl)CCC(F)(F)F | hydration of the carbonyl group | -18.1 | 33.8 |
| CC(=O)C(CCl)CCC(F)(F)F + hydroxylamine, NO ⇌ CC(=NO)C(CCl)CCC(F)(F)F + water, O | oxime formation | -45.6 | -41.0 |
| CC(=O)C(CCl)CCC(F)(F)F + hydrogen, [H][H] ⇌ CC(O)C(CCl)CCC(F)(F)F | hydrogenation of the C=O bond | -53.3 | -16.4 |
| CC(=O)C(CCl)CCC(F)(F)F + chlorine, ClCl ⇌ CC(=O)C(CCl)C(Cl)CC(F)(F)F + hydrogen chloride, Cl | chlorination of a saturated carbon | -108.7 | -105.3 |
| CC(=O)C(CCl)CCC(F)(F)F + methanol, CO ⇌ COC(C)(O)C(CCl)CCC(F)(F)F | addition of methanol to the carbonyl group | -31.6 | 26.6 |